Calculated enthalpies of isomers (gas phase, 298.15 K)

**C6H6N2O4 (±0.02 eV)**

| isomer | relative enthalpy (eV) |
| --- | --- |
| CC(=O)Oc1cc(=O)[nH]c(=O)[nH]1 | 0.000 |
| N#CCC(=O)OC(=O)CC(N)=O | 0.773 |
| CNC(=O)c1cnc(C(=O)O)o1 | 0.999 |
| COc1ccnnc1OC(=O)O | 2.388 |
| N#CCCC(=O)/C=C(\O)[N+](=O)[O-] | 4.680 |
| CC#CCC(=O)O/N=C/[N+](=O)[O-] | 7.660 |

**C7H15N3O3S (±0.01 eV)**

| isomer | relative enthalpy (eV) |
| --- | --- |
| CS(=O)(=O)[C@]12CCN[C@H]1CO[C@H]2NN | 0.000 |
| CS(=O)(=O)[C@]12CCN[C@H]1CO[C@@H]2NN | 0.068 |
| CS(=O)(=O)[C@]12CCN[C@@H]1CO[C@H]2NN | 0.866 |
| CS(=O)(=O)[C@]12CCN[C@@H]1CO[C@@H]2NN | 0.956 |

**C7H11NO3S (±0.02 eV)**

| isomer | relative enthalpy (eV) |
| --- | --- |
| CSN1CC[C@H](C(=O)O)CC1=O | 0.000 |
| CS[C@H](O)/C=C/C(=O)NC(C)=O | 0.545 |
| CSCC(=O)C(=O)CNC(C)=O | 0.547 |
| CC(=O)O[C@H](CCC#N)[S@](C)=O | 1.228 |

**C7H9NO6S (±0.011 eV)**

| isomer | relative enthalpy (eV) |
| --- | --- |
| CC(=O)O[C@H]1C(=O)NC(=O)[C@@H]1S(C)(=O)=O | 0.000 |
| CC(=O)O[C@H]1C(=O)NC(=O)[C@H]1S(C)(=O)=O | 0.089 |